Acidities (calculated, gas phase, 298.15 K, ±0.6 kcal/mol)

**CC(=O)c1coc(S(=O)(=O)c2cncc3c2CCC3)c1**

ion formed: atom; deprotonation enthalpy (kcal/mol)
[CH2-]C(=O)c1coc(S(=O)(=O)c2cncc3c2CCC3)c1: C; 351.0

**CC(=O)c1conn1**

[CH2-]C(=O)c1conn1: C; 354.0